Proton affinities of N#CCNC(=O)COO (calculated, gas phase, 298.15 K, ±0.5 kcal/mol):

ion formed	atom	proton affinity (kcal/mol)
N#CCNC(=[OH+])COO	O	200.5